Isomers (computed, isolated molecules, 298.15 K, ±0.5 kcal/mol)

**C17H25N3OS**

isomer: ΔH relative to the lowest isomer listed (kcal/mol)
CC(C)(/C(=C\CN[C@@H]1CCCSC1)C(N)=O)c1ccncc1: 1.5
CC(C)(/C(=C/CN[C@@H]1CCCSC1)C(N)=O)c1ccncc1: 0.0

**C9H10N2O3**

COc1ccc([C@@H]2CN2[N+](=O)[O-])cc1: 67.1
O=[N+]([O-])/C(CCc1ccccc1)=N/O: 57.4
NC(=O)CCc1cccc([N+](=O)[O-])c1: 0.0